Calculated vibrations (isolated molecules, harmonic)

COc1cccc(C(=O)NCNC(C)=O)c1, C11H14N2O3:

Harmonic vibrations (cm^-1): 20, 25, 33, 58, 68, 96, 122, 135, 185, 212, 223, 246, 282, 329, 348, 412, 436, 458, 475, 491, 522, 556, 566, 594, 621, 660, 693, 702, 761, 794, 818, 872, 903, 913, 926, 991, 1008, 1012, 1053, 1061, 1082, 1096, 1108, 1144, 1159, 1183, 1184, 1215, 1264, 1276, 1309, 1316, 1357, 1364, 1406, 1429, 1461, 1469, 1482, 1488, 1492, 1507, 1516, 1525, 1540, 1545, 1639, 1651, 1721, 1743, 3026, 3060, 3096, 3115, 3146, 3150, 3162, 3176, 3189, 3202, 3212, 3229, 3638, 3644
Zero-point energy: 642 kJ/mol
Entropy at 298.15 K (vibrations below 60 cm^-1 counted as 60): 537.5 J/(mol K)
Rotational constants (GHz): 0.980, 0.243, 0.227

COc1cccc(C(=O)NCOC(C)=O)c1, C11H13NO4:

Harmonic vibrations (cm^-1): 20, 35, 50, 62, 82, 98, 122, 140, 174, 214, 233, 252, 283, 326, 351, 411, 432, 458, 477, 524, 557, 585, 599, 619, 668, 695, 708, 761, 785, 815, 867, 902, 907, 914, 989, 992, 1012, 1048, 1067, 1075, 1083, 1109, 1143, 1178, 1183, 1186, 1215, 1256, 1290, 1312, 1324, 1342, 1363, 1408, 1444, 1463, 1480, 1485, 1488, 1488, 1507, 1517, 1526, 1548, 1639, 1651, 1745, 1787, 3028, 3067, 3098, 3112, 3143, 3162, 3182, 3188, 3197, 3201, 3212, 3232, 3647
Zero-point energy: 610 kJ/mol
Entropy at 298.15 K (vibrations below 60 cm^-1 counted as 60): 532.1 J/(mol K)
Rotational constants (GHz): 1.020, 0.236, 0.223

COc1cccc(C(=O)NCS(C)(=O)=O)c1, C10H13NO4S:

Harmonic vibrations (cm^-1): 22, 30, 41, 73, 97, 124, 140, 190, 210, 212, 227, 266, 280, 299, 339, 344, 410, 442, 456, 458, 478, 490, 535, 561, 596, 669, 694, 700, 753, 762, 812, 814, 892, 899, 912, 966, 970, 992, 1010, 1014, 1077, 1089, 1110, 1170, 1179, 1182, 1189, 1217, 1240, 1277, 1311, 1320, 1336, 1358, 1366, 1378, 1440, 1453, 1460, 1463, 1489, 1507, 1516, 1528, 1558, 1638, 1651, 1730, 3028, 3066, 3083, 3099, 3161, 3164, 3172, 3183, 3184, 3199, 3213, 3230, 3660
Zero-point energy: 597 kJ/mol
Entropy at 298.15 K (vibrations below 60 cm^-1 counted as 60): 532.6 J/(mol K)
Rotational constants (GHz): 1.244, 0.204, 0.187